# Computed enthalpies of isomers (isolated molecules, 298.15 K)

## C15H15F3O5 (±0.014 eV)

isomer: ΔH relative to the lowest isomer listed (eV)
C#C[C@H](O)[C@H](OC(F)(F)F)c1cc(OC)cc(C(C)=O)c1OC: 0.038
C#C[C@H](O)[C@@H](OC(F)(F)F)c1cc(OC)cc(C(C)=O)c1OC: 0.000

## C15H22N2O3S2 (±0.014 eV)

CN(C)[C@@H]1CC[C@H](OCSc2ccc(C(=O)O)c(S)n2)CC1: 0.142
CN(C)[C@@H]1CC[C@@H](OCSc2ccc(C(=O)O)c(S)n2)CC1: 0.000

## C11H15F3O3 (±0.03 eV)

O=C(C1CC1)[C@H]1C[C@@H](O)CC[C@@H]1OC(F)(F)F: 1.016
COC(=O)[C@@]12CCC[C@]1(OC(F)(F)F)CCC2: 0.000